# Geometry and vibrations of C[C@H]1[C@H](CO)C[C@H](/N=N/c2coc3c2CCN3)[C@H]2CC[C@H](S)[C@@H]12, C17H25N3O2S, computed (isolated molecules, Å, at the energy minimum)

48
C[C@H]1[C@H](CO)C[C@H](/N=N/c2coc3c2CCN3)[C@H]2CC[C@H](S)[C@@H]12
C -0.54 1.17 0.41
C -0.06 -1.74 -3.65
C -0.76 -2.24 -2.49
H 0.00 0.29 -4.33
C -0.19 -0.32 0.42
H -3.68 1.56 1.48
O 3.59 0.25 2.73
H -0.42 2.89 1.65
H 3.77 -0.07 1.84
H 0.26 1.54 4.62
H 1.70 1.92 1.95
C 0.65 -0.58 -4.27
S -2.39 2.74 3.60
C 1.16 -0.57 1.08
C 1.16 -0.05 2.52
H 0.66 3.10 3.92
N -0.82 -1.79 -1.17
H 1.96 -1.60 -5.67
H 0.91 -0.41 -6.46
C 2.45 -0.43 3.23
H 0.29 -2.98 -6.50
H 2.40 -0.17 4.28
H 0.35 -0.56 3.07
H 1.95 1.98 4.35
H 1.37 -1.64 1.06
H 1.93 -0.07 0.50
H -2.94 -0.02 1.43
H -0.96 -0.90 0.94
N -0.06 -2.22 -5.92
C -0.41 1.81 1.80
H 0.13 1.66 -0.31
C -1.74 1.44 2.51
C -2.01 1.39 0.07
C -1.42 -3.37 -2.90
H -2.35 0.79 -0.77
C 0.89 1.46 2.53
O -1.22 -3.59 -4.24
H -1.60 0.60 3.19
H 1.57 -0.28 -3.75
C 0.96 -1.16 -5.68
H -2.63 3.63 2.63
C -0.41 -2.59 -4.63
C 0.95 2.05 3.94
H -2.01 -4.09 -2.38
H -2.17 2.44 -0.19
N -0.12 -0.78 -0.97
H 2.59 -1.51 3.16
C -2.73 1.04 1.38

Frequencies (harmonic, cm-1): 14, 28, 30, 51, 64, 87, 92, 105, 146, 155, 186, 191, 204, 211, 237, 248, 252, 257, 265, 289, 310, 329, 351, 357, 381, 427, 439, 461, 506, 521, 545, 565, 588, 615, 633, 642, 670, 693, 704, 724, 739, 748, 801, 821, 840, 858, 869, 879, 895, 915, 931, 941, 942, 972, 975, 990, 1009, 1020, 1038, 1052, 1061, 1065, 1080, 1089, 1101, 1110, 1120, 1128, 1134, 1140, 1162, 1198, 1199, 1212, 1226, 1234, 1237, 1242, 1251, 1252, 1274, 1277, 1295, 1301, 1310, 1316, 1322, 1328, 1335, 1347, 1352, 1356, 1363, 1373, 1380, 1394, 1410, 1414, 1418, 1424, 1438, 1494, 1497, 1497, 1500, 1505, 1512, 1515, 1526, 1526, 1540, 1576, 1684, 2688, 2986, 3010, 3013, 3015, 3024, 3025, 3034, 3037, 3040, 3044, 3056, 3056, 3064, 3069, 3099, 3107, 3112, 3114, 3119, 3127, 3128, 3297, 3555, 3849
Zero-point energy: 256.6 kcal/mol
Entropy at 298.15 K (vibrations below 60 cm^-1 counted as 60): 643.7 J/(mol K)
Rotational constants (GHz): 0.418, 0.111, 0.098